# Computed tautomers (gas phase, 298.15 K, ±0.6 kcal/mol)

{"tautomer_a": "CC(O)=C(N=O)NCc1ccon1", "tautomer_b": "CC(=O)C(=NO)NCc1ccon1", "delta_h_a_to_b_kcal_per_mol": -20.6, "delta_g_a_to_b_kcal_per_mol": -21.1, "b_at_equilibrium": ">99"}
{"tautomer_a": "C=C(O)C(N=O)NCc1ccon1", "tautomer_b": "CC(=O)C(=NO)NCc1ccon1", "delta_h_a_to_b_kcal_per_mol": -35.2, "delta_g_a_to_b_kcal_per_mol": -35.3, "b_at_equilibrium": ">99"}
{"tautomer_a": "C=C(O)C(=NCc1ccon1)NO", "tautomer_b": "CC(=O)C(=NO)NCc1ccon1", "delta_h_a_to_b_kcal_per_mol": -20.2, "delta_g_a_to_b_kcal_per_mol": -20.9, "b_at_equilibrium": ">99"}
{"tautomer_a": "C=C(O)C(=NO)NCc1ccon1", "tautomer_b": "CC(=O)C(=NO)NCc1ccon1", "delta_h_a_to_b_kcal_per_mol": -12.0, "delta_g_a_to_b_kcal_per_mol": -12.4, "b_at_equilibrium": ">99"}
{"tautomer_a": "COc1cccc(C=CC=C(N)O)c1", "tautomer_b": "COc1cccc(C=CCC(N)=O)c1", "delta_h_a_to_b_kcal_per_mol": -18.2, "delta_g_a_to_b_kcal_per_mol": -18.4, "b_at_equilibrium": ">99"}
{"tautomer_a": "COc1cccc(C=CCC(=N)O)c1", "tautomer_b": "COc1cccc(C=CCC(N)=O)c1", "delta_h_a_to_b_kcal_per_mol": -11.4, "delta_g_a_to_b_kcal_per_mol": -11.8, "b_at_equilibrium": ">99"}
{"tautomer_a": "CC(C)(C)N1CCC(=CO)CC1", "tautomer_b": "CC(C)(C)N1CCC(C=O)CC1", "delta_h_a_to_b_kcal_per_mol": -7.5, "delta_g_a_to_b_kcal_per_mol": -7.5, "b_at_equilibrium": ">99"}
{"tautomer_a": "C=C(O)OC(=C=O)Cc1ccc([N+](=O)[O-])cc1", "tautomer_b": "CC(=O)OC(=C=O)Cc1ccc([N+](=O)[O-])cc1", "delta_h_a_to_b_kcal_per_mol": -27.7, "delta_g_a_to_b_kcal_per_mol": -27.9, "b_at_equilibrium": ">99"}